Conformers of COc1ccc(/C=N\CF)cc1 (computed, gas phase, atoms numbered as in the SMILES, hydrogens last, ±0.4 kJ/mol):

conformer	shape	relative energy (kJ/mol)
1	C1-O2-C3-C4 0°; C5-C6-C7-N8 -24°; C7-N8-C9-F10 -161°	0.00
2	C1-O2-C3-C4 180°; C5-C6-C7-N8 -23°; C7-N8-C9-F10 -162°	0.08
3	C1-O2-C3-C4 -179°; C5-C6-C7-N8 -149°; C7-N8-C9-F10 -86°	5.39
4	C1-O2-C3-C4 1°; C5-C6-C7-N8 -150°; C7-N8-C9-F10 -86°	5.92